Vibrations, calculated (isolated molecules, harmonic)

O/C=C\c1cccc(OC(F)(F)F)c1, C9H7F3O2:

Vibrational wavenumbers, cm⁻¹: 22, 55, 59, 88, 133, 179, 249, 281, 342, 346, 430, 455, 480, 492, 519, 554, 606, 632, 642, 688, 715, 740, 758, 779, 833, 892, 924, 935, 960, 988, 997, 1018, 1066, 1101, 1178, 1186, 1203, 1226, 1258, 1268, 1304, 1310, 1336, 1368, 1443, 1470, 1525, 1628, 1655, 1698, 3187, 3193, 3195, 3204, 3222, 3222, 3780
Zero-point energy: 93.0 kcal/mol
Entropy at 298.15 K (vibrations below 60 cm^-1 counted as 60): 459.9 J/(mol K)
Rotational constants (GHz): 1.082, 0.467, 0.355

S/C=C(\CCl)C1CC1, C6H9ClS:

Vibrational wavenumbers, cm⁻¹: 60, 70, 118, 157, 209, 243, 321, 328, 417, 490, 559, 735, 742, 782, 817, 839, 870, 923, 945, 973, 987, 1054, 1084, 1099, 1132, 1162, 1203, 1219, 1246, 1290, 1330, 1422, 1473, 1494, 1515, 1662, 2695, 3089, 3137, 3149, 3156, 3156, 3188, 3236, 3249
Zero-point energy: 84.4 kcal/mol
Entropy at 298.15 K (vibrations below 60 cm^-1 counted as 60): 401.5 J/(mol K)
Rotational constants (GHz): 1.578, 1.104, 0.726

CC(C)c1ccc(P(C)C)cc1NC(=O)c1scnc1CO, C16H21N2O2PS:

Vibrational wavenumbers, cm⁻¹: 19, 24, 37, 58, 59, 70, 80, 109, 127, 132, 150, 168, 189, 195, 213, 226, 239, 247, 269, 273, 277, 288, 299, 305, 344, 366, 374, 391, 417, 420, 466, 495, 527, 538, 571, 601, 613, 640, 681, 690, 711, 729, 742, 746, 757, 776, 828, 834, 835, 856, 882, 886, 900, 913, 925, 936, 943, 951, 968, 974, 978, 1039, 1046, 1078, 1092, 1119, 1140, 1157, 1187, 1192, 1231, 1255, 1281, 1293, 1312, 1318, 1324, 1330, 1344, 1347, 1391, 1398, 1406, 1417, 1419, 1435, 1443, 1466, 1470, 1478, 1483, 1494, 1497, 1511, 1512, 1520, 1523, 1551, 1579, 1614, 1654, 1718, 3026, 3026, 3028, 3035, 3052, 3071, 3102, 3109, 3111, 3116, 3117, 3118, 3126, 3126, 3128, 3164, 3202, 3227, 3241, 3499, 3824
Zero-point energy: 218.4 kcal/mol
Entropy at 298.15 K (vibrations below 60 cm^-1 counted as 60): 669.8 J/(mol K)
Rotational constants (GHz): 0.341, 0.152, 0.112

C#CCN(C)C(C)(C)OC(=O)c1sc(OC)nc1F, C12H15FN2O3S:

Vibrational wavenumbers, cm⁻¹: 25, 29, 41, 58, 75, 86, 93, 137, 141, 160, 172, 192, 205, 213, 224, 250, 253, 274, 304, 324, 327, 362, 370, 379, 417, 430, 442, 486, 515, 535, 575, 591, 615, 638, 657, 668, 699, 720, 777, 790, 820, 864, 919, 956, 976, 986, 1022, 1023, 1050, 1072, 1123, 1149, 1154, 1173, 1184, 1213, 1223, 1272, 1302, 1308, 1339, 1356, 1390, 1409, 1416, 1421, 1461, 1462, 1483, 1494, 1495, 1504, 1505, 1508, 1518, 1522, 1538, 1564, 1616, 1746, 2180, 2996, 2999, 3062, 3065, 3066, 3113, 3130, 3143, 3147, 3151, 3154, 3166, 3172, 3188, 3464
Zero-point energy: 164.4 kcal/mol
Entropy at 298.15 K (vibrations below 60 cm^-1 counted as 60): 615.2 J/(mol K)
Rotational constants (GHz): 0.681, 0.176, 0.151

O=C(Nc1cccc(C(F)(F)F)c1)c1ccncn1, C12H8F3N3O:

Vibrational wavenumbers, cm⁻¹: 10, 26, 43, 63, 81, 130, 155, 161, 214, 261, 271, 317, 330, 366, 371, 431, 455, 475, 482, 533, 587, 597, 650, 662, 677, 691, 712, 720, 728, 775, 813, 818, 886, 896, 899, 927, 940, 987, 1009, 1012, 1015, 1026, 1082, 1095, 1122, 1153, 1178, 1185, 1192, 1212, 1214, 1259, 1305, 1325, 1344, 1352, 1367, 1421, 1464, 1501, 1536, 1592, 1604, 1633, 1648, 1668, 1754, 3187, 3189, 3198, 3199, 3220, 3232, 3252, 3547
Zero-point energy: 119.3 kcal/mol
Entropy at 298.15 K (vibrations below 60 cm^-1 counted as 60): 526.0 J/(mol K)
Rotational constants (GHz): 0.911, 0.153, 0.134

N#Cc1c(C(N)=O)cc(Cc2ccccn2)n1C(=O)O, C13H10N4O3:

Vibrational wavenumbers, cm⁻¹: 11, 34, 42, 51, 58, 100, 150, 154, 160, 174, 198, 244, 265, 282, 316, 338, 345, 409, 435, 462, 463, 481, 494, 551, 556, 575, 590, 630, 651, 662, 683, 713, 738, 753, 763, 765, 786, 832, 867, 880, 900, 951, 987, 1013, 1014, 1067, 1071, 1103, 1120, 1144, 1154, 1165, 1202, 1226, 1247, 1275, 1299, 1312, 1369, 1375, 1402, 1451, 1465, 1470, 1474, 1513, 1545, 1618, 1622, 1642, 1644, 1745, 1836, 2267, 3065, 3111, 3176, 3185, 3200, 3215, 3269, 3596, 3733, 3794
Zero-point energy: 138.2 kcal/mol
Entropy at 298.15 K (vibrations below 60 cm^-1 counted as 60): 563.6 J/(mol K)
Rotational constants (GHz): 0.614, 0.227, 0.191